Computed forces (±0.009 eV/Å), one bond to hydrogen stretched or pressed. Atoms in the order of the SMILES, hydrogens last

| molecule | bond | relaxed length (Å) | length (Å) | force on H, away from its neighbour (eV/Å) | energy above the relaxed shape (eV) |
| --- | --- | --- | --- | --- | --- |
| Cc1ccc(CSC[C@@H]2CO2)cc1 | C10–H24 | 1.082 | 1.298 | -4.070 | 0.539 |